**Computed tautomeric equilibria (isolated molecules, 298.15 K, ±0.013 to 0.03 eV)**

tautomer A: tautomer B | ΔH (A to B) (eV) | ΔG (A to B) (eV)
C=C(O)C=C[SiH3]: CC(=O)C=C[SiH3] | -0.429 | -0.427
C=C(O)C=C[Si](C)(C)C: CC(=O)C=C[Si](C)(C)C | -0.451 | -0.457
C=C(O)C=Cc1ccc(C#N)cc1: CC(=O)C=Cc1ccc(C#N)cc1 | -0.395 | -0.420
C=C(O)C=Cc1ccc(Cl)cc1: CC(=O)C=Cc1ccc(Cl)cc1 | -0.427 | -0.449
C=C(O)CC(=O)C=CCO: CC(=O)CC(=O)C=CCO | -0.467 | -0.494
CC(O)=CC(=O)C=CCO: CC(=O)CC(=O)C=CCO | 0.166 | 0.131
C=C(O)C=C(O)C=CCO: CC(=O)CC(=O)C=CCO | -0.592 | -0.624
CC(=O)C=C(O)C=CCO: CC(=O)CC(=O)C=CCO | 0.169 | 0.153
CC(=O)C=C(O)CC=Cc1ccccc1: CC(=O)CC(=O)C=CCc1ccccc1 | 0.152 | 0.142
C=C(O)CC(=O)C=CCc1ccccc1: CC(=O)CC(=O)C=CCc1ccccc1 | -0.465 | -0.496
C=C(O)C=C(O)C=CCc1ccccc1: CC(=O)CC(=O)C=CCc1ccccc1 | -0.620 | -0.655
CC(=O)CC(=O)CC=Cc1ccccc1: CC(=O)CC(=O)C=CCc1ccccc1 | -0.044 | -0.020
C=C(O)CC=CC(O)C=N: CC(=O)CC=CC(=O)CN | -0.882 | -0.991
CC(=O)CC=CC(O)=CN: CC(=O)CC=CC(=O)CN | -0.211 | -0.250
C=C(O)C=CCC(=O)CN: CC(=O)CC=CC(=O)CN | -0.440 | -0.482
C=C(O)C=CC=C(O)CN: CC(=O)CC=CC(=O)CN | -0.563 | -0.646
CC(=O)C=CC=C(O)C=[N+]([O-])O: CC(=O)CC=CC(=O)C[N+](=O)[O-] | -0.316 | -0.362
C=C(O)CC=CC(=O)C=[N+]([O-])O: CC(=O)CC=CC(=O)C[N+](=O)[O-] | -0.884 | -0.915
CC(=O)C=CCC(=O)C=[N+]([O-])O: CC(=O)CC=CC(=O)C[N+](=O)[O-] | -0.330 | -0.354
CC(=O)C=CCC(=O)C[N+](=O)[O-]: CC(=O)CC=CC(=O)C[N+](=O)[O-] | 0.021 | -0.017
C=C(O)CCC(=O)C=CC(F)(F)F: CC(=O)CCC(=O)C=CC(F)(F)F | -0.532 | -0.571
CC(O)=CCC(=O)C=CC(F)(F)F: CC(=O)CCC(=O)C=CC(F)(F)F | -0.423 | -0.462
CC(O)=CC=C(O)C=CC(F)(F)F: CC(=O)CCC(=O)C=CC(F)(F)F | -0.555 | -0.596
C=C(O)C=CC(=O)CCC(F)(F)F: CC(=O)CCC(=O)C=CC(F)(F)F | -0.185 | -0.236
C=C(O)C=CC(O)=CCCO: CC(=O)CCC(=O)C=CCO | -0.657 | -0.712
C=C(O)CCC(=O)C=CCO: CC(=O)CCC(=O)C=CCO | -0.480 | -0.520
CC(=O)C=CC(O)=CCCO: CC(=O)CCC(=O)C=CCO | -0.216 | -0.242
CC(O)=CC=C(O)C=CCO: CC(=O)CCC(=O)C=CCO | -0.578 | -0.664
CC(O)=CC=C(O)C=Cc1ccccc1: CC(=O)CCC(=O)C=Cc1ccccc1 | -0.620 | -0.645
C=C(O)C=CC(=O)CCc1ccccc1: CC(=O)CCC(=O)C=Cc1ccccc1 | -0.541 | -0.575
C=C(O)CCC(=O)C=Cc1ccccc1: CC(=O)CCC(=O)C=Cc1ccccc1 | -0.495 | -0.533
CC(=O)C=CC(=O)CCc1ccccc1: CC(=O)CCC(=O)C=Cc1ccccc1 | -0.218 | -0.228
C=C(O)N=CCC(O)=CC(=O)O: CC(=O)NC=CC(=O)CC(=O)O | -1.248 | -1.287
CC(=O)N=CCC(=O)CC(=O)O: CC(=O)NC=CC(=O)CC(=O)O | -0.670 | -0.671
CC(=O)N=CC=C(O)CC(=O)O: CC(=O)NC=CC(=O)CC(=O)O | -0.519 | -0.522
C=C(O)NC=CC(O)=CC(=O)O: CC(=O)NC=CC(=O)CC(=O)O | -1.209 | -1.246